Computed bond strengths (isolated molecules, 298.15 K, some bonds left out, ±2 kJ/mol)

C=CC(O)=CC(C)=O:

bond: radicals formed; bond dissociation enthalpy (kJ/mol)
C-H: C=CC(O)=[C]C(C)=O + hydrogen atom ([H]); 486
C-H: [CH]=CC(O)=CC(C)=O + hydrogen atom ([H]); 471
C-O: C=C[C]=CC(C)=O + hydroxyl radical ([OH]); 466
C-C: [CH]=C(O)C=C + acetyl radical (C[C]=O); 458
C-H: C=[C]C(O)=CC(C)=O + hydrogen atom ([H]); 446
O-H: C=CC([O])=CC(C)=O + hydrogen atom ([H]); 404
C-H: [CH2]C(=O)C=C(O)C=C + hydrogen atom ([H]); 401
C-C: C=CC(O)=C[C]=O + methyl radical ([CH3]); 373

CC(=O)OC1CCN(Br)C(=O)C1:

C-O: acetyl radical (C[C]=O) + [O]C1CCN(Br)C(=O)C1; 426
C-H: CC(=O)OC1[CH]CN(Br)C(=O)C1 + hydrogen atom ([H]); 424
C-H: CC(=O)O[C]1CCN(Br)C(=O)C1 + hydrogen atom ([H]); 419
C-H: [CH2]C(=O)OC1CCN(Br)C(=O)C1 + hydrogen atom ([H]); 413
C-H: CC(=O)OC1[CH]C(=O)N(Br)CC1 + hydrogen atom ([H]); 403
C-C: methyl radical ([CH3]) + O=[C]OC1CCN(Br)C(=O)C1; 397
C-H: CC(=O)OC1C[CH]N(Br)C(=O)C1 + hydrogen atom ([H]); 392
C-O: CC([O])=O + O=C1C[CH]CCN1Br; 377
Br-N: CC(=O)OC1CC[N]C(=O)C1 + bromine atom ([Br]); 226

CN(C)c1ccncc1CN:

C-H: CN(C)c1[c]cncc1CN + hydrogen atom ([H]); 470
C-H: CN(C)c1c[c]ncc1CN + hydrogen atom ([H]); 448
C-H: CN(C)c1ccn[c]c1CN + hydrogen atom ([H]); 446
N-H: CN(C)c1ccncc1C[NH] + hydrogen atom ([H]); 421
C-N: C[N]C + NCc1[c]ccnc1; 395
C-C: CN(C)c1[c]cncc1 + [CH2]N; 385
C-H: [CH2]N(C)c1ccncc1CN + hydrogen atom ([H]); 383
C-H: CN(C)c1ccncc1[CH]N + hydrogen atom ([H]); 333
C-N: [CH2]c1cnccc1N(C)C + amino radical ([NH2]); 306
C-N: methyl radical ([CH3]) + C[N]c1ccncc1CN; 295

O=C(Cc1ccc(Cl)cc1)OP(=O)(O)O:

O-P: O=C(Cc1ccc(Cl)cc1)O[P](=O)O + hydroxyl radical ([OH]); 517
O-H: [O]P(=O)(O)OC(=O)Cc1ccc(Cl)cc1 + hydrogen atom ([H]); 488
C-H: O=C(Cc1c[c]c(Cl)cc1)OP(=O)(O)O + hydrogen atom ([H]); 480
C-H: O=C(Cc1[c]cc(Cl)cc1)OP(=O)(O)O + hydrogen atom ([H]); 476
O-P: [O]C(=O)Cc1ccc(Cl)cc1 + O=[P](O)O; 463
C-O: O=[C]Cc1ccc(Cl)cc1 + [O]P(=O)(O)O; 425
C-C: [CH2]C(=O)OP(=O)(O)O + Clc1cc[c]cc1; 413
C-Cl: O=C(Cc1cc[c]cc1)OP(=O)(O)O + chlorine atom ([Cl]); 405
C-H: O=C([CH]c1ccc(Cl)cc1)OP(=O)(O)O + hydrogen atom ([H]); 349
C-C: O=[C]OP(=O)(O)O + [CH2]c1ccc(Cl)cc1; 347

CC(C)(C)C=Cc1cccc(C2CO2)c1:

C-C: [CH]=CC(C)(C)C + [c]1cccc(C2CO2)c1; 487
C-H: CC(C)(C)C=Cc1cc[c]c(C2CO2)c1 + hydrogen atom ([H]); 474
C-H: CC(C)(C)C=Cc1[c]c(C2CO2)ccc1 + hydrogen atom ([H]); 473
C-H: CC(C)(C)C=Cc1c[c]cc(C2CO2)c1 + hydrogen atom ([H]); 472
C-H: CC(C)(C)C=Cc1[c]ccc(C2CO2)c1 + hydrogen atom ([H]); 470
C-C: CC(C)(C)C=Cc1c[c]ccc1 + [CH]1CO1; 459
C-H: CC(C)(C)[C]=Cc1cccc(C2CO2)c1 + hydrogen atom ([H]); 451
C-H: CC(C)(C)C=Cc1cccc(C2[CH]O2)c1 + hydrogen atom ([H]); 433
C-H: CC(C)(C)C=[C]c1cccc(C2CO2)c1 + hydrogen atom ([H]); 430
C-H: [CH2]C(C)(C)C=Cc1cccc(C2CO2)c1 + hydrogen atom ([H]); 427
C-C: tert-butyl radical (C[C](C)C) + [CH]=Cc1cccc(C2CO2)c1; 411
C-H: CC(C)(C)C=Cc1cccc([C]2CO2)c1 + hydrogen atom ([H]); 407
C-C: methyl radical ([CH3]) + C[C](C)C=Cc1cccc(C2CO2)c1; 287

O=C(NC(O)C1CC1)c1ccccc1:

C-H: O=C(NC(O)C1CC1)c1[c]cccc1 + hydrogen atom ([H]); 475
C-H: O=C(NC(O)C1CC1)c1cc[c]cc1 + hydrogen atom ([H]); 472
C-H: O=C(NC(O)C1CC1)c1c[c]ccc1 + hydrogen atom ([H]); 472
C-H: O=C(NC(O)C1[CH]C1)c1ccccc1 + hydrogen atom ([H]); 459
O-H: [O]C(NC(=O)c1ccccc1)C1CC1 + hydrogen atom ([H]); 458
N-H: O=C([N]C(O)C1CC1)c1ccccc1 + hydrogen atom ([H]); 454
C-H: O=C(NC(O)[C]1CC1)c1ccccc1 + hydrogen atom ([H]); 453
C-C: O=[C]NC(O)C1CC1 + phenyl radical ([c]1ccccc1); 430
C-N: O=[C]c1ccccc1 + [NH]C(O)C1CC1; 415
C-N: [NH]C(=O)c1ccccc1 + O[CH]C1CC1; 406
C-C: O=C(N[CH]O)c1ccccc1 + [CH]1CC1; 396
C-O: O=C(N[CH]C1CC1)c1ccccc1 + hydroxyl radical ([OH]); 396
C-H: O=C(N[C](O)C1CC1)c1ccccc1 + hydrogen atom ([H]); 381

O=C(OCC(F)(F)F)c1cccc(C(F)(F)F)c1:

C-F: O=C(OC[C](F)F)c1cccc(C(F)(F)F)c1 + fluorine atom ([F]); 531
C-F: O=C(OCC(F)(F)F)c1cccc([C](F)F)c1 + fluorine atom ([F]); 498
C-H: O=C(OCC(F)(F)F)c1[c]c(C(F)(F)F)ccc1 + hydrogen atom ([H]); 483
C-H: O=C(OCC(F)(F)F)c1[c]ccc(C(F)(F)F)c1 + hydrogen atom ([H]); 479
C-H: O=C(OCC(F)(F)F)c1cc[c]c(C(F)(F)F)c1 + hydrogen atom ([H]); 479
C-H: O=C(OCC(F)(F)F)c1c[c]cc(C(F)(F)F)c1 + hydrogen atom ([H]); 476
C-C: O=C(OCC(F)(F)F)c1c[c]ccc1 + F[C](F)F; 459
C-C: O=[C]OCC(F)(F)F + FC(F)(F)c1c[c]ccc1; 456
C-O: O=[C]c1cccc(C(F)(F)F)c1 + [O]CC(F)(F)F; 421
C-H: O=C(O[CH]C(F)(F)F)c1cccc(C(F)(F)F)c1 + hydrogen atom ([H]); 419
C-C: [CH2]OC(=O)c1cccc(C(F)(F)F)c1 + F[C](F)F; 401
C-O: [O]C(=O)c1cccc(C(F)(F)F)c1 + [CH2]C(F)(F)F; 370